Isomers (computed, gas phase, 298.15 K, ±0.2 kcal/mol)

C8H5NO2

{"isomer": "N#Cc1ccc(/C=[O+]/[O-])cc1", "relative_enthalpy_kcal_per_mol": 1.0}
{"isomer": "N#Cc1ccc(/C=[O+]\\[O-])cc1", "relative_enthalpy_kcal_per_mol": 0.0}

C4H8N2O3S

{"isomer": "CS(=O)(=O)CC(=O)/N=C/N", "relative_enthalpy_kcal_per_mol": 0.8}
{"isomer": "CS(=O)(=O)CC(=O)/N=C\\N", "relative_enthalpy_kcal_per_mol": 0.0}

C7H12N2O2

{"isomer": "CC/C=N\\C(=O)CNC(C)=O", "relative_enthalpy_kcal_per_mol": 1.2}
{"isomer": "CC/C=N/C(=O)CNC(C)=O", "relative_enthalpy_kcal_per_mol": 0.0}

C9H16O2

{"isomer": "CC(=O)OC/C=C\\C(C)(C)C", "relative_enthalpy_kcal_per_mol": 4.6}
{"isomer": "CC(=O)OC/C=C/C(C)(C)C", "relative_enthalpy_kcal_per_mol": 0.0}